**Ladder of single atoms of Cl and Na, Na10Cl6, computed**

Start (Å):
Na -0.02 2.50 0.06
Na -0.06 5.08 0.12
Na -0.07 7.55 -0.07
Cl 0.02 10.19 0.04
Na 0.02 12.69 -0.02
Cl 0.01 15.24 -0.01
Na 5.33 0.11 0.04
Cl 5.38 2.61 0.05
Na 5.41 5.10 -0.00
Cl 5.35 7.61 -0.01
Na 5.36 10.16 0.03
Na 5.36 12.55 -0.03
Na 5.31 15.28 -0.05
Cl 2.76 2.80 -0.01
Cl 2.55 7.99 -0.07
Na 2.76 12.86 -0.07

Relaxed: Na10Cl6
Energy released: 209 kcal/mol, ±2%

Heated to 2200 K, 1.5 ps at each temperature: Na6Cl5, Na2, NaCl and Na